## Deprotonation enthalpies (computed, gas phase, 298.15 K, machine-learned potential, ±1.8 kJ/mol)

### Clc1cc[nH]n1

{"ion_formed": "Clc1cc[n-]n1", "atom": "N", "deprotonation_enthalpy_kj_per_mol": 1443}

### FC(F)c1ccn[nH]1

{"ion_formed": "FC(F)c1ccn[n-]1", "atom": "N", "deprotonation_enthalpy_kj_per_mol": 1440}